Calculated tautomers (gas phase, 298.15 K, ±0.3 to 0.8 kcal/mol):

tautomer A: tautomer B | ΔH (A to B) (kcal/mol) | ΔG (A to B) (kcal/mol)
N#CC(N)(C=CO)c1ccc([N+](=O)[O-])cc1: N#CC(N)(CC=O)c1ccc([N+](=O)[O-])cc1 | -6.2 | -6.7
CS(=O)(=O)CC(O)C(O)=CCl: CS(=O)(=O)CC(=O)C(O)CCl | -8.2 | -8.1
CS(=O)(=O)C=C(O)C(O)CCl: CS(=O)(=O)CC(=O)C(O)CCl | -4.7 | -5.0
CS(=O)(=O)CC(O)=C(O)CCl: CS(=O)(=O)CC(=O)C(O)CCl | -5.8 | -5.5
CS(=O)(=O)CC(O)C(=O)CCl: CS(=O)(=O)CC(=O)C(O)CCl | -0.7 | -0.7
CC(=Nc1cnc2c(c1)CC(CCO)C2)[N+](=O)[O-]: C=C(Nc1cnc2c(c1)CC(CCO)C2)[N+](=O)[O-] | 2.6 | 3.3
O=[N+]([O-])C1=CC=CCC1=S: O=[N+]([O-])c1ccccc1S | -28.9 | -28.4
NCC=CC=CO: NCC=CCC=O | -3.9 | -4.2
C=C(O)OC=CC=CO: CC(=O)OC=CC=CO | -25.9 | -26.5
C=C(O)OC=CCC=O: CC(=O)OC=CC=CO | -22.2 | -22.0
CC(=O)OC=CCC=O: CC(=O)OC=CC=CO | 3.6 | 4.4
CC(C)(C)C(=O)C=CO: CC(C)(C)C(=O)CC=O | 4.4 | 3.2
CC(C)(C)C(O)=CC=O: CC(C)(C)C(=O)CC=O | 4.3 | 2.7
CN(C)N1CCC(Cl)C=C1O: CN(C)N1CCC(Cl)CC1=O | -16.5 | -17.0
COC(=O)c1cccc2c1NCCC(=[N+]([O-])O)S2: COC(=O)c1cccc2c1NCCC([N+](=O)[O-])S2 | -9.1 | -8.9
COC(=O)C1C=CC=C2SC(=[N+]([O-])O)CCN=C21: COC(=O)c1cccc2c1NCCC([N+](=O)[O-])S2 | -39.2 | -38.8
C=CC(=CO)C1CO1: C=CC(C=O)C1CO1 | 2.2 | 1.0
O=C(C=C(O)O)c1cccc(F)c1: O=C(O)CC(=O)c1cccc(F)c1 | -3.4 | -4.4
O=C(O)C=C(O)c1cccc(F)c1: O=C(O)CC(=O)c1cccc(F)c1 | 3.1 | 2.2